Computed proton affinities (isolated molecules, 298.15 K, ±0.03 eV):

**CSc1ncsc1C**

ion formed,atom,proton affinity (eV)
CSc1[nH+]csc1C,N,9.569
C[SH+]c1ncsc1C,S,8.746

**CSc1ncsc1CNc1nsc(N(C)C)c1Sc1cnoc1**

ion formed,atom,proton affinity (eV)
CSc1ncsc1CNc1[nH+]sc(N(C)C)c1Sc1cnoc1,N,10.053
CSc1[nH+]csc1CNc1nsc(N(C)C)c1Sc1cnoc1,N,9.891
CSc1ncsc1C[NH2+]c1nsc(N(C)C)c1Sc1cnoc1,N,9.610
CSc1ncsc1CNc1nsc([NH+](C)C)c1Sc1cnoc1,N,9.404
CSc1ncsc1CNc1nsc(N(C)C)c1Sc1c[nH+]oc1,N,9.328